# Conformers (calculated, isolated molecules, atoms numbered as in the SMILES, hydrogens last, from a machine-learned potential, ±0.1 kcal/mol)

## CCCC(=O)c1ccccc1

conformer	shape	relative energy (kcal/mol)
1	C1-C2-C3-C4 -180°; C2-C3-C4-O5 0°; C3-C4-C6-C7 180°	0.00
2	C1-C2-C3-C4 -72°; C2-C3-C4-O5 -9°; C3-C4-C6-C7 -175°	0.10
3	C1-C2-C3-C4 179°; C2-C3-C4-O5 -96°; C3-C4-C6-C7 3°	0.72
4	C1-C2-C3-C4 62°; C2-C3-C4-O5 -105°; C3-C4-C6-C7 9°	0.80

## CN(C)C(=O)COC(F)(F)F

conformer	shape	relative energy (kcal/mol)
1	C1-N2-C4-O5 176°; N2-C4-C6-O7 -59°; C4-C6-O7-C8 174°; C6-O7-C8-F9 178°	0.00
2	C1-N2-C4-O5 -175°; N2-C4-C6-O7 48°; C4-C6-O7-C8 79°; C6-O7-C8-F9 -178°	0.14
3	C1-N2-C4-O5 7°; N2-C4-C6-O7 -179°; C4-C6-O7-C8 179°; C6-O7-C8-F9 -61°	1.69
4	C1-N2-C4-O5 171°; N2-C4-C6-O7 180°; C4-C6-O7-C8 -97°; C6-O7-C8-F9 -69°	1.71
5	C1-N2-C4-O5 -171°; N2-C4-C6-O7 179°; C4-C6-O7-C8 -97°; C6-O7-C8-F9 173°	1.73

## CN(C)C(=O)CS

conformer	shape	relative energy (kcal/mol)
1	C1-N2-C4-O5 -167°; N2-C4-C6-S7 -83°; C4-C6-S7-H16 -57°	0.00
2	C1-N2-C4-O5 171°; N2-C4-C6-S7 -176°; C4-C6-S7-H16 -2°	0.74
3	C1-N2-C4-O5 -5°; N2-C4-C6-S7 -84°; C4-C6-S7-H16 73°	1.49
4	C1-N2-C4-O5 -3°; N2-C4-C6-S7 73°; C4-C6-S7-H16 172°	1.79
5	C1-N2-C4-O5 6°; N2-C4-C6-S7 -179°; C4-C6-S7-H16 -179°	2.07